Calculated heats of reaction (isolated molecules, 298.15 K, ±0.8 kcal/mol):

reaction	type	ΔH (kcal/mol)
Cc1cnc(S(C)(=O)=O)c([N+](=O)[O-])c1 + O = Cc1ccc(S(C)(=O)=O)nc1 + O[N+](=O)[O-]	reverse of the nitration of the aromatic ring with nitric acid	18.9
Cc1ccc(S)nc1Cl + Cl = Cc1ccc(S)nc1 + ClCl	reverse of the chlorination of the aromatic ring	31.3
O=[N+]([O-])c1ccc(-c2ccc(Cl)nc2)cc1 + O = Clc1ccc(-c2ccccc2)cn1 + O[N+](=O)[O-]	reverse of the nitration of the aromatic ring with nitric acid	29.8